**Isomers, calculated (gas phase, 298.15 K)**

C16H22N2O4 (±0.3 kcal/mol)

| isomer | ΔH relative to the lowest isomer listed (kcal/mol) |
| --- | --- |
| C[C@@H](O)[C@@H]1C[C@@H](C(=O)Oc2ccccc2)CCN[C@H]1C(N)=O | 0.0 |
| C[C@@H](O)[C@H]1C[C@@H](C(=O)Oc2ccccc2)CCN[C@@H]1C(N)=O | 1.1 |
| C[C@@H](O)[C@@H]1C[C@@H](C(=O)Oc2ccccc2)CCN[C@@H]1C(N)=O | 2.7 |
| C[C@@H](O)[C@@H]1C[C@H](C(=O)Oc2ccccc2)CCN[C@H]1C(N)=O | 2.2 |

C10H17NO (±0.2 kcal/mol)

| isomer | ΔH relative to the lowest isomer listed (kcal/mol) |
| --- | --- |
| C=C[C@@H]1C[C@@H](N)[C@]2(C)OCC[C@H]12 | 0.9 |
| C=C[C@@H]1C[C@@H](N)[C@]2(C)OCC[C@@H]12 | 13.5 |
| C=C[C@@H]1C[C@@H](N)[C@@]2(C)OCC[C@H]12 | 15.7 |
| C=C[C@@H]1C[C@@H](N)[C@@]2(C)OCC[C@@H]12 | 0.0 |

C18H31N3OSi (±0.3 kcal/mol)

| isomer | ΔH relative to the lowest isomer listed (kcal/mol) |
| --- | --- |
| C[Si](C)(CCC[C@@H](C=O)[C@@H]1CC[C@H]2CCN[C@H]2C1)c1c[nH]cn1 | 0.0 |
| C[Si](C)(CCC[C@@H](C=O)[C@H]1CC[C@@H]2CCN[C@@H]2C1)c1c[nH]cn1 | 6.4 |
| C[Si](C)(CCC[C@@H](C=O)[C@@H]1CC[C@@H]2CCN[C@@H]2C1)c1c[nH]cn1 | 4.4 |
| C[Si](C)(CCC[C@@H](C=O)[C@@H]1CC[C@@H]2CCN[C@H]2C1)c1c[nH]cn1 | 4.3 |

C9H10O2S (±0.5 kcal/mol)

| isomer | ΔH relative to the lowest isomer listed (kcal/mol) |
| --- | --- |
| CC(=O)/C=C/[C@@H](O)c1cccs1 | 13.1 |
| COC(=O)/C=C(\C)c1cccs1 | 0.0 |

C9H16 (±0.19 kcal/mol)

| isomer | ΔH relative to the lowest isomer listed (kcal/mol) |
| --- | --- |
| CC(C)(C)/C=C\C1CC1 | 2.4 |
| CC(C)(C)/C=C/C1CC1 | 0.0 |

C12H19FO (±0.6 kcal/mol)

| isomer | ΔH relative to the lowest isomer listed (kcal/mol) |
| --- | --- |
| CC[C@@H]1[C@@H]2C[C@@H]2C[C@H](F)C[C@H]1C(C)=O | 0.0 |
| C#C[C@@H]1CCC[C@H](F)[C@@H](CCO)CC1 | 29.2 |

C10H15NO (±0.2 kcal/mol)

| isomer | ΔH relative to the lowest isomer listed (kcal/mol) |
| --- | --- |
| C=C[C@@H](CO)C[C@@H](C=C)CC#N | 0.3 |
| C=C[C@H](CC#N)C[C@@H](C=C)CO | 0.0 |

C9H12N2O2S (±0.2 kcal/mol)

| isomer | ΔH relative to the lowest isomer listed (kcal/mol) |
| --- | --- |
| CC(=O)c1c(/C=C/NO)csc1CN | 0.0 |
| CC(=O)c1c(/C=C\NO)csc1CN | 0.0 |